**Bonds broken and formed (computed, isolated molecules, 298.15 K, bond dissociation enthalpies in kJ/mol, machine-learned potential, ±2 kJ/mol)**

C=CC1CCN(C(F)(F)F)CC1 + S → C=CC1CCN(S)CC1 + FC(F)F: ΔH 77 kJ/mol
  broken: N-C in C=CC1CCN(C(F)(F)F)CC1 408, S-H in S 380
  formed: N-S in C=CC1CCN(S)CC1 265, C-H in FC(F)F 446